# Calculated electron affinities of radicals (gas phase, 298.15 K, ±0.5 kcal/mol)

radical: anion | electron affinity (kcal/mol)
- O=C([CH]c1ccc(F)cc1)OO: O=C([CH-]c1ccc(F)cc1)OO | 57.1
- [O]OC(=O)Cc1ccc(F)cc1: O=C(Cc1ccc(F)cc1)O[O-] | 64.0